**Calculated bonds broken and formed (gas phase, 298.15 K, bond dissociation enthalpies in kcal/mol, from a machine-learned potential, ±0.5 kcal/mol)**

CC(CCCl)[N+](=O)[O-] + [H][H] → CC(C)[N+](=O)[O-] + CCl; broken C-C in CC(CCCl)[N+](=O)[O-] 89.9, H-H in [H][H] 104.1; formed C-H in CC(C)[N+](=O)[O-] 103.1, C-H in CCl 99.1; ΔH 194.0 - 202.2 = -8.2 kcal/mol